Reaction enthalpies from bond strengths (computed, isolated molecules, 298.15 K, bond dissociation enthalpies in kJ/mol, ±2 kJ/mol):

N#CCC(O)CCO + chlorine, ClCl -> N#CCC(O)CC(O)Cl + hydrogen chloride, Cl
Broken: C-H in N#CCC(O)CCO 400.1, Cl-Cl in chlorine, ClCl 242.0
Formed: C-Cl in N#CCC(O)CC(O)Cl 347.0, H-Cl in hydrogen chloride, Cl 431.1
ΔH = 642.1 - 778.1 = -136.0 kJ/mol